Calculated enthalpies of homolysis of O=[N+]([O-])c1ccc2cc(-c3ccccc3)oc2c1 (gas phase, 298.15 K, ±0.7 kcal/mol)

bond,radicals formed,enthalpy of homolysis (kcal/mol)
C-N,O=[N+][O-] + [c]1ccc2cc(-c3ccccc3)oc2c1,74.4
C-H,O=[N+]([O-])c1ccc2cc(-c3[c]cccc3)oc2c1 + [H],112.8
C-H,O=[N+]([O-])c1ccc2cc(-c3c[c]ccc3)oc2c1 + [H],113.0
C-H,O=[N+]([O-])c1ccc2cc(-c3cc[c]cc3)oc2c1 + [H],113.2
C-H,O=[N+]([O-])c1c[c]c2cc(-c3ccccc3)oc2c1 + [H],114.2
C-H,O=[N+]([O-])c1[c]cc2cc(-c3ccccc3)oc2c1 + [H],115.8
C-H,O=[N+]([O-])c1[c]c2oc(-c3ccccc3)cc2cc1 + [H],117.9
C-H,O=[N+]([O-])c1ccc2[c]c(-c3ccccc3)oc2c1 + [H],120.3
C-C,O=[N+]([O-])c1ccc2c[c]oc2c1 + [c]1ccccc1,128.6